Reaction energies (computed, gas phase, 298.15 K, ±0.02 eV)

reaction	type	ΔH (eV)
CC(N)(C#N)[N+](=O)[O-] + O (water) = CC(N)(C(N)=O)[N+](=O)[O-]	addition of water to the C≡N bond	-1.052
CC(N)(C#N)[N+](=O)[O-] + C (methane) = CC (ethane) + N#CC(N)[N+](=O)[O-]	exchange of groups with methane	0.352
CC(N)(Cl)C#N + C (methane) = C#N (hydrogen cyanide) + CC(C)(N)Cl	exchange of groups with methane	-0.019
CC(N)(Cl)C#N + O (water) = CC(N)(Cl)C(N)=O	addition of water to the C≡N bond	-0.994
CC(N)(N)C#N + C (methane) = CC#N (acetonitrile) + CC(N)N	exchange of groups with methane	0.071
CC(N)(N)C#N + ClCl (chlorine) = N#CC(N)(N)CCl + Cl (hydrogen chloride)	chlorination of a saturated carbon	-1.164